Calculated bonds broken and formed (gas phase, 298.15 K, bond dissociation enthalpies in kcal/mol, from a machine-learned potential, ±0.4 kcal/mol)

N=C=NCN + water (O) -> N=C=NCO + ammonia (N)
Broken: C-N in N=C=NCN 81.7, O-H in water (O) 118.6
Formed: C-O in N=C=NCO 89.6, N-H in ammonia (N) 107.2
ΔH = 200.3 - 196.8 = 3.5 kcal/mol